**Conformers (calculated, isolated molecules, atoms numbered as in the SMILES, hydrogens last, ±0.4 kJ/mol)**

**CC(C)(C(=O)NC1CCCCC1)[C@@H]1C[C@@H](Cl)c2cn[nH]c21**

conformer: shape | ΔE (kJ/mol)
- 1: C1-C2-C4-O5 174°; C2-C4-N6-C7 -178°; C4-N6-C7-C8 -79°; C1-C2-C13-C14 -51°; N6 on C7 axial; hydrogen bond N20-H···O5 2.06 Å | 0.0
- 2: C1-C2-C4-O5 135°; C2-C4-N6-C7 -177°; C4-N6-C7-C8 75°; C1-C2-C13-C14 175°; N6 on C7 equatorial | 11.6
- 3: C1-C2-C4-O5 107°; C2-C4-N6-C7 -180°; C4-N6-C7-C8 -87°; C1-C2-C13-C14 172°; N6 on C7 axial | 13.1
- 4: C1-C2-C4-O5 78°; C2-C4-N6-C7 174°; C4-N6-C7-C8 153°; C1-C2-C13-C14 179°; N6 on C7 equatorial | 14.2

**CC(C)(C(=O)NC1CCCCC1)[C@@H]1C[C@H](Cl)c2cn[nH]c21**

- 1: C1-C2-C4-O5 177°; C2-C4-N6-C7 178°; C4-N6-C7-C8 156°; C1-C2-C13-C14 -50°; N6 on C7 equatorial; hydrogen bond N20-H···O5 2.04 Å | 0.0
- 2: C1-C2-C4-O5 -108°; C2-C4-N6-C7 -179°; C4-N6-C7-C8 77°; C1-C2-C13-C14 -65°; N6 on C7 axial; hydrogen bond N20-H···O5 2.19 Å | 1.5
- 3: C1-C2-C4-O5 53°; C2-C4-N6-C7 -175°; C4-N6-C7-C8 -160°; C1-C2-C13-C14 71°; N6 on C7 axial; hydrogen bond N20-H···O5 2.05 Å | 2.9
- 4: C1-C2-C4-O5 -180°; C2-C4-N6-C7 179°; C4-N6-C7-C8 152°; C1-C2-C13-C14 64°; N6 on C7 equatorial | 7.9

**CS(=O)(=O)c1cccc(Cc2ccco2)c1**

- 1: C1-S2-C5-C6 -91°; C8-C9-C10-C11 109°; C9-C10-C11-C12 110° | 0.0
- 2: C1-S2-C5-C6 -93°; C8-C9-C10-C11 88°; C9-C10-C11-C12 -112° | 0.7
- 3: C1-S2-C5-C6 90°; C8-C9-C10-C11 53°; C9-C10-C11-C12 -113° | 1.5
- 4: C1-S2-C5-C6 -85°; C8-C9-C10-C11 -99°; C9-C10-C11-C12 -113° | 1.8
- 5: C1-S2-C5-C6 91°; C8-C9-C10-C11 65°; C9-C10-C11-C12 -115° | 1.9

**CS(=O)(=O)[C@@H]1CC[C@@H](c2ccc(F)cc2)C1**

- 1: C1-S2-C5-C6 -174°; C7-C8-C9-C10 55° | 0.0
- 2: C1-S2-C5-C6 -63°; C7-C8-C9-C10 55° | 0.0
- 3: C1-S2-C5-C6 -172°; C7-C8-C9-C10 9° | 2.3
- 4: C1-S2-C5-C6 180°; C7-C8-C9-C10 -84° | 3.2
- 5: C1-S2-C5-C6 -178°; C7-C8-C9-C10 -167° | 4.6

**CS(=O)(=O)[C@@H]1CC[C@H](c2ccc(F)cc2)C1**

- 1: C1-S2-C5-C6 -177°; C7-C8-C9-C10 121° | 0.0
- 2: C1-S2-C5-C6 -67°; C7-C8-C9-C10 119° | 1.5
- 3: C1-S2-C5-C6 178°; C7-C8-C9-C10 -6° | 5.5
- 4: C1-S2-C5-C6 -69°; C7-C8-C9-C10 -174° | 7.3
- 5: C1-S2-C5-C6 179°; C7-C8-C9-C10 28° | 7.8

**CO[C@@H](Cl)C(=O)c1nc(S(=O)(=O)CS)c(N)c(Cl)c1F**

- 1: C1-O2-C3-Cl4 73°; O2-C3-C5-O6 -15°; C3-C5-C7-N8 -14°; N8-C9-S10-O11 -147°; C9-S10-C13-S14 -56°; hydrogen bond N16-H···O11 2.01 Å | 0.0
- 2: C1-O2-C3-Cl4 164°; O2-C3-C5-O6 -6°; C3-C5-C7-N8 -11°; N8-C9-S10-O11 -61°; C9-S10-C13-S14 59°; hydrogen bond N16-H···O12 1.94 Å | 0.6
- 3: C1-O2-C3-Cl4 -56°; O2-C3-C5-O6 -12°; C3-C5-C7-N8 -11°; N8-C9-S10-O11 -58°; C9-S10-C13-S14 -176°; hydrogen bond N16-H···O12 1.92 Å | 0.8
- 4: C1-O2-C3-Cl4 73°; O2-C3-C5-O6 129°; C3-C5-C7-N8 -14°; N8-C9-S10-O11 -83°; C9-S10-C13-S14 175°; hydrogen bond N16-H···O12 2.02 Å | 2.3
- 5: C1-O2-C3-Cl4 -178°; O2-C3-C5-O6 129°; C3-C5-C7-N8 26°; N8-C9-S10-O11 -161°; C9-S10-C13-S14 -59°; hydrogen bond N16-H···O11 1.96 Å | 6.5